## Geometry of CCc1n[nH]cc1C=O, C6H8N2O (calculated, isolated molecules, Å, at the energy minimum)

Rotational constants (GHz): 2.221, 1.667, 1.026

17
CCc1n[nH]cc1C=O
H -0.890 1.773 0.681
H -0.382 -0.118 -3.035
H 3.210 -1.187 0.017
H -0.045 1.206 2.126
H 2.030 -1.135 -2.225
O -1.637 0.787 -1.749
C 0.444 -0.082 -1.035
H -2.442 0.473 2.118
C 1.635 -0.731 -1.309
C -1.702 -0.038 1.505
N 2.307 -0.787 -0.152
C -0.526 0.889 1.202
N 1.641 -0.214 0.880
C -0.597 0.216 -2.004
H -1.364 -0.924 2.042
H -2.187 -0.352 0.582
C 0.504 0.221 0.356